**Isomers, calculated (gas phase, 298.15 K)**

**C12H18N2 (±0.2 kcal/mol)**

| isomer | relative enthalpy (kcal/mol) |
| --- | --- |
| C/N=C(\Cc1ccc(N)cc1)C(C)C | 0.0 |
| C/N=C(/Cc1ccc(N)cc1)C(C)C | 0.7 |

**C8H16O2S (±0.2 kcal/mol)**

| isomer | relative enthalpy (kcal/mol) |
| --- | --- |
| C[S@](=O)/C=C(\O)CC(C)(C)C | 0.0 |
| C[S@](=O)/C=C(/O)CC(C)(C)C | 6.9 |

**C18H24N2O2 (±0.3 kcal/mol)**

| isomer | relative enthalpy (kcal/mol) |
| --- | --- |
| C(#C[C@H]1CNCO[C@@H]1Oc1ccccc1)[C@H]1CCCCCN1 | 0.0 |
| C(#C[C@@H]1CCCCCN1)[C@H]1CNCO[C@@H]1Oc1ccccc1 | 1.0 |
| C(#C[C@H]1CNCO[C@H]1Oc1ccccc1)[C@H]1CCCCCN1 | 1.4 |
| C(#C[C@@H]1CCCCCN1)[C@H]1CNCO[C@H]1Oc1ccccc1 | 2.8 |

**C12H12O (±0.2 kcal/mol)**

| isomer | relative enthalpy (kcal/mol) |
| --- | --- |
| CC#C[C@H]1C[C@@H]1Oc1ccccc1 | 0.0 |
| CC#C[C@H]1C[C@H]1Oc1ccccc1 | 1.3 |

**C9H16 (±0.4 kcal/mol)**

| isomer | relative enthalpy (kcal/mol) |
| --- | --- |
| C=C(C)/C=C/CC(C)C | 0.0 |
| CC/C=C/C=C/C(C)C | 1.3 |
| CC(C)C/C=C/C1CC1 | 12.2 |
| CC/C=C/CC1CCC1 | 12.7 |
| CCC=C=CC(C)(C)C | 13.5 |
| CC(C)/C=C/CC1CC1 | 13.6 |
| CC(C)C=C=CC(C)C | 14.5 |
| CCC=C=CCC(C)C | 16.3 |

**C9H12O4 (±0.2 kcal/mol)**

| isomer | relative enthalpy (kcal/mol) |
| --- | --- |
| O=C(O)CCC(=O)/C=C(\O)C1CC1 | 0.0 |
| O=C(O)CCC(=O)/C=C(/O)C1CC1 | 8.6 |

**C4H6N2O (±0.17 kcal/mol)**

| isomer | relative enthalpy (kcal/mol) |
| --- | --- |
| N#CC/C=N/CO | 0.0 |
| N#CC/C=N\CO | 4.5 |

**C6H8O3 (±0.19 kcal/mol)**

| isomer | relative enthalpy (kcal/mol) |
| --- | --- |
| O=C/C=C/OC[C@H]1CO1 | 0.0 |
| O=C/C=C\OC[C@H]1CO1 | 2.4 |